Calculated conformers (gas phase, atoms numbered as in the SMILES, hydrogens last, machine-learned potential, ±0.1 kcal/mol)

**CCc1cc(NC(=O)[C@@H]2[C@@H](NC)[C@]3(N)C[C@H](O)N[C@H]23)ccc1Cl**

conformer: shape | ΔE (kcal/mol)
1: C1-C2-C3-C4 -97°; C4-C5-N6-C7 178°; C5-N6-C7-O8 4°; N6-C7-C9-C10 116°; C9-C10-N11-C12 -81°; hydrogen bond N6-H···N18 1.95 Å | 0.00
2: C1-C2-C3-C4 96°; C4-C5-N6-C7 166°; C5-N6-C7-O8 4°; N6-C7-C9-C10 115°; C9-C10-N11-C12 -170°; hydrogen bond N6-H···N18 1.97 Å | 1.58
3: C1-C2-C3-C4 0°; C4-C5-N6-C7 -173°; C5-N6-C7-O8 -8°; N6-C7-C9-C10 28°; C9-C10-N11-C12 -71°; hydrogen bond N6-H···O17 2.15 Å | 1.81
4: C1-C2-C3-C4 97°; C4-C5-N6-C7 -6°; C5-N6-C7-O8 0°; N6-C7-C9-C10 -140°; C9-C10-N11-C12 -69°; hydrogen bond O17-H···O8 1.84 Å | 1.89
5: C1-C2-C3-C4 96°; C4-C5-N6-C7 4°; C5-N6-C7-O8 -6°; N6-C7-C9-C10 31°; C9-C10-N11-C12 -70°; hydrogen bond N6-H···O17 2.09 Å | 2.26

**CC(C)(C)C[C@@H](Br)CO**

1: C1-C2-C5-C6 -58°; C2-C5-C6-Br7 92°; C5-C6-C8-O9 178°; C6-C8-O9-H24 59° | 0.00
2: C1-C2-C5-C6 174°; C2-C5-C6-Br7 141°; C5-C6-C8-O9 175°; C6-C8-O9-H24 59° | 0.34
3: C1-C2-C5-C6 65°; C2-C5-C6-Br7 91°; C5-C6-C8-O9 -56°; C6-C8-O9-H24 -62° | 0.56
4: C1-C2-C5-C6 83°; C2-C5-C6-Br7 175°; C5-C6-C8-O9 -52°; C6-C8-O9-H24 -62° | 0.87
5: C1-C2-C5-C6 -176°; C2-C5-C6-Br7 92°; C5-C6-C8-O9 63°; C6-C8-O9-H24 75° | 1.43